Calculated positions (bohr), relaxed molecules. Atoms in the order of the SMILES, hydrogens last

CP(C)[C@H](O)/C=C\C(=O)c1ccco1

C4 [C@H]: H21, O5, C6 anticlockwise seen from P2
C6=C7 Z: C4 and C8 on the same side

27
CP(C)[C@H](O)/C=C\C(=O)c1ccco1
C -2.299 2.176 4.025
P -1.393 5.139 2.473
C -4.535 6.520 2.005
C -0.933 3.918 -0.856
O -2.961 2.559 -1.866
C 1.608 2.698 -0.921
C 2.342 0.263 -1.006
C 0.757 -2.026 -0.976
O -1.516 -2.059 -0.531
C 2.092 -4.403 -1.459
C 4.530 -4.975 -2.106
C 4.638 -7.647 -2.366
C 2.267 -8.489 -1.854
O 0.702 -6.556 -1.305
H -2.939 2.610 5.934
H -3.807 1.203 3.014
H -0.668 0.930 4.168
H -4.378 8.269 0.932
H -5.772 5.213 1.005
H -5.341 6.969 3.845
H -0.781 5.652 -1.972
H -2.829 0.827 -1.269
H 3.130 4.069 -0.828
H 4.355 -0.081 -1.046
H 6.052 -3.657 -2.382
H 6.247 -8.785 -2.864
H 1.435 -10.343 -1.805

C=C[C@H](C=O)N/C=C\C1CCC1

C3 [C@H]: H16, C4, N6 anticlockwise seen from C2
C7=C8 Z: N6 and C9 on the same side

27
C=C[C@H](C=O)N/C=C\C1CCC1
C 0.545 -6.200 -5.583
C -0.989 -4.703 -4.264
C -0.551 -4.006 -1.545
C -2.422 -5.386 0.129
O -3.667 -4.363 1.738
N -0.776 -1.332 -1.125
C 1.191 0.231 -1.891
C 1.628 2.535 -0.938
C 0.090 3.650 1.145
C 0.812 6.273 2.199
C 0.036 5.342 4.852
C 0.365 2.609 3.887
H 2.247 -6.966 -4.749
H 0.145 -6.686 -7.524
H -2.671 -3.903 -5.113
H 1.309 -4.766 -0.985
H -2.547 -7.437 -0.212
H -1.576 -0.919 0.557
H 2.326 -0.518 -3.418
H 3.165 3.629 -1.724
H -1.918 3.648 0.645
H -0.137 7.920 1.418
H 2.852 6.545 2.082
H -1.941 5.760 5.238
H 1.173 5.938 6.454
H -0.976 1.184 4.529
H 2.283 1.928 4.194

C=C(C)c1ccc(Cc2ccccc2)[nH]1

30
C=C(C)c1ccc(Cc2ccccc2)[nH]1
C -4.611 -4.020 0.278
C -2.807 -4.706 -1.363
C -2.701 -7.340 -2.410
C -0.847 -2.990 -2.246
C 1.084 -3.395 -3.955
C 2.517 -1.133 -4.124
C 1.426 0.601 -2.523
C 2.075 3.295 -1.961
C 1.735 3.920 0.798
C -0.318 5.348 1.616
C -0.691 5.829 4.179
C 0.999 4.885 5.950
C 3.062 3.457 5.149
C 3.421 2.976 2.595
N -0.611 -0.541 -1.414
H -6.021 -5.360 0.895
H -4.744 -2.131 1.046
H -2.899 -7.321 -4.461
H -4.209 -8.493 -1.622
H -0.895 -8.231 -1.974
H 1.425 -5.130 -4.961
H 4.153 -0.799 -5.288
H 4.026 3.620 -2.535
H 0.895 4.560 -3.088
H -1.633 6.096 0.238
H -2.293 6.942 4.782
H 0.717 5.256 7.937
H 4.384 2.717 6.519
H 5.008 1.841 1.979
H -1.646 0.251 -0.037